Conformers, calculated (isolated molecules, atoms numbered as in the SMILES, hydrogens last, machine-learned potential, ±0.4 kJ/mol)

**N[C@H]1CCO[C@H]1SCC(=O)[C@@H]1CC[C@H](CCO)C1**

conformer,shape,ΔE (kJ/mol)
1,H19-N1-C2-C3 -61°; O5-C6-S7-C8 -69°; C6-S7-C8-C9 56°; S7-C8-C9-O10 -125°; C8-C9-C11-C12 -154°; hydrogen bond O17-H···O10 1.95 Å,0.00
2,H19-N1-C2-C3 -59°; O5-C6-S7-C8 -53°; C6-S7-C8-C9 -72°; S7-C8-C9-O10 12°; C8-C9-C11-C12 -165°,1.56
3,H19-N1-C2-C3 -54°; O5-C6-S7-C8 -147°; C6-S7-C8-C9 63°; S7-C8-C9-O10 -117°; C8-C9-C11-C12 19°; hydrogen bond O17-H···O5 1.90 Å,5.82
4,H19-N1-C2-C3 177°; O5-C6-S7-C8 -56°; C6-S7-C8-C9 -91°; S7-C8-C9-O10 -116°; C8-C9-C11-C12 179°,8.87

**CC(=O)CCC[C@H](Cl)C=O**

conformer,shape,ΔE (kJ/mol)
1,C1-C2-C4-C5 -176°; C2-C4-C5-C6 71°; C4-C5-C6-C7 -179°; C5-C6-C7-Cl8 -62°; C6-C7-C9-O10 -104°,0.00
2,C1-C2-C4-C5 173°; C2-C4-C5-C6 -59°; C4-C5-C6-C7 -51°; C5-C6-C7-Cl8 -159°; C6-C7-C9-O10 -114°,0.38
3,C1-C2-C4-C5 -164°; C2-C4-C5-C6 65°; C4-C5-C6-C7 64°; C5-C6-C7-Cl8 47°; C6-C7-C9-O10 -23°,0.47
4,C1-C2-C4-C5 -169°; C2-C4-C5-C6 61°; C4-C5-C6-C7 53°; C5-C6-C7-Cl8 178°; C6-C7-C9-O10 -105°,1.43
5,C1-C2-C4-C5 -176°; C2-C4-C5-C6 69°; C4-C5-C6-C7 171°; C5-C6-C7-Cl8 57°; C6-C7-C9-O10 -19°,1.49

**CO/C(CC=O)=N\CC(F)F**

conformer,shape,ΔE (kJ/mol)
1,C1-O2-C3-C4 7°; O2-C3-C4-C5 82°; C3-C4-C5-O6 -118°; C3-N7-C8-C9 -167°; N7-C8-C9-F10 -173°,0.00
2,C1-O2-C3-C4 1°; O2-C3-C4-C5 -176°; C3-C4-C5-O6 -126°; C3-N7-C8-C9 169°; N7-C8-C9-F10 172°,0.23
3,C1-O2-C3-C4 12°; O2-C3-C4-C5 80°; C3-C4-C5-O6 -117°; C3-N7-C8-C9 174°; N7-C8-C9-F10 -70°,0.30
4,C1-O2-C3-C4 2°; O2-C3-C4-C5 77°; C3-C4-C5-O6 -10°; C3-N7-C8-C9 166°; N7-C8-C9-F10 -70°,0.99
5,C1-O2-C3-C4 4°; O2-C3-C4-C5 -79°; C3-C4-C5-O6 12°; C3-N7-C8-C9 174°; N7-C8-C9-F10 -71°,2.31